Bonds broken and formed, calculated (isolated molecules, 298.15 K, bond dissociation enthalpies in kJ/mol, ±2 kJ/mol):

OCCc1ccoc1 + C (methane) → CCO (ethanol) + Cc1ccoc1; broken C-C in OCCc1ccoc1 318.3, C-H in C (methane) 438.0; formed C-C in CCO (ethanol) 363.9, C-H in Cc1ccoc1 379.6; ΔH 756.3 - 743.5 = 12.8 kJ/mol